## Calculated proton affinities (gas phase, 298.15 K, ±0.5 kcal/mol)

### CCOC1CCC(S(=O)(=O)CC(=O)O)C1

{"ion_formed": "CC[OH+]C1CCC(S(=O)(=O)CC(=O)O)C1", "atom": "O", "proton_affinity_kcal_per_mol": 214.4}
{"ion_formed": "CCOC1CCC(S(=O)(=[OH+])CC(=O)O)C1", "atom": "O", "proton_affinity_kcal_per_mol": 201.6}
{"ion_formed": "CCOC1CCC(S(=O)(=O)CC(O)=[OH+])C1", "atom": "O", "proton_affinity_kcal_per_mol": 200.7}

### CCOC1CCC1

{"ion_formed": "CC[OH+]C1CCC1", "atom": "O", "proton_affinity_kcal_per_mol": 199.6}